Bond dissociation enthalpies, computed (gas phase, 298.15 K, some bonds left out, from a machine-learned potential, ±0.5 kcal/mol)

**CC(=O)C1CCCC(F)O1**

bond,radicals formed,bond dissociation enthalpy (kcal/mol)
C-F,CC(=O)C1CCC[CH]O1 + fluorine atom ([F]),118.3
C-H,CC(=O)C1[CH]CCC(F)O1 + hydrogen atom ([H]),100.3
C-H,CC(=O)C1C[CH]CC(F)O1 + hydrogen atom ([H]),99.7
C-H,CC(=O)C1CCC[C](F)O1 + hydrogen atom ([H]),99.0
C-H,[CH2]C(=O)C1CCCC(F)O1 + hydrogen atom ([H]),95.7
C-C,methyl radical ([CH3]) + O=[C]C1CCCC(F)O1,86.1
C-C,acetyl radical (C[C]=O) + FC1CCC[CH]O1,81.4

**CC(=O)C1CCCC(O)O1**

bond,radicals formed,bond dissociation enthalpy (kcal/mol)
O-H,CC(=O)C1CCCC([O])O1 + hydrogen atom ([H]),105.9
C-H,CC(=O)C1CC[CH]C(O)O1 + hydrogen atom ([H]),101.3
C-H,CC(=O)C1[CH]CCC(O)O1 + hydrogen atom ([H]),101.1
C-H,CC(=O)C1C[CH]CC(O)O1 + hydrogen atom ([H]),99.9
C-O,CC(=O)C1CCC[CH]O1 + hydroxyl radical ([OH]),99.8
C-H,[CH2]C(=O)C1CCCC(O)O1 + hydrogen atom ([H]),95.6
C-H,CC(=O)C1CCC[C](O)O1 + hydrogen atom ([H]),94.7
C-C,methyl radical ([CH3]) + O=[C]C1CCCC(O)O1,85.7
C-C,acetyl radical (C[C]=O) + OC1CCC[CH]O1,80.8

**CC(=O)C1CCCC(S(C)(=O)=O)O1**

bond,radicals formed,bond dissociation enthalpy (kcal/mol)
C-H,[CH2]S(=O)(=O)C1CCCC(C(C)=O)O1 + hydrogen atom ([H]),104.8
C-H,CC(=O)C1[CH]CCC(S(C)(=O)=O)O1 + hydrogen atom ([H]),100.6
C-H,CC(=O)C1C[CH]CC(S(C)(=O)=O)O1 + hydrogen atom ([H]),99.5
C-H,[CH2]C(=O)C1CCCC(S(C)(=O)=O)O1 + hydrogen atom ([H]),95.5
C-H,CC(=O)C1CCC[C](S(C)(=O)=O)O1 + hydrogen atom ([H]),95.0
C-C,methyl radical ([CH3]) + CS(=O)(=O)C1CCCC([C]=O)O1,85.6
C-C,acetyl radical (C[C]=O) + CS(=O)(=O)C1CCC[CH]O1,80.5
C-S,CC(=O)C1CCCC([S](=O)=O)O1 + methyl radical ([CH3]),72.8
C-S,CC(=O)C1CCC[CH]O1 + C[S](=O)=O,67.5

**CC(=O)C1CCCCO1**

bond,radicals formed,bond dissociation enthalpy (kcal/mol)
C-H,CC(=O)C1CC[CH]CO1 + hydrogen atom ([H]),100.4
C-H,CC(=O)C1[CH]CCCO1 + hydrogen atom ([H]),100.4
C-H,CC(=O)C1C[CH]CCO1 + hydrogen atom ([H]),99.2
C-H,CC(=O)C1CCC[CH]O1 + hydrogen atom ([H]),96.5
C-H,[CH2]C(=O)C1CCCCO1 + hydrogen atom ([H]),95.5
C-C,methyl radical ([CH3]) + O=[C]C1CCCCO1,85.9
C-C,acetyl radical (C[C]=O) + [CH]1CCCCO1,80.4

**CC(=O)NC1CCCC(Br)O1**

bond,radicals formed,bond dissociation enthalpy (kcal/mol)
N-H,CC(=O)[N]C1CCCC(Br)O1 + hydrogen atom ([H]),107.5
C-H,CC(=O)NC1[CH]CCC(Br)O1 + hydrogen atom ([H]),100.1
C-H,CC(=O)NC1C[CH]CC(Br)O1 + hydrogen atom ([H]),99.9
C-H,[CH2]C(=O)NC1CCCC(Br)O1 + hydrogen atom ([H]),97.7
C-H,CC(=O)NC1CCC[C](Br)O1 + hydrogen atom ([H]),97.4
C-N,CC([NH])=O + BrC1CCC[CH]O1,96.6
C-H,CC(=O)N[C]1CCCC(Br)O1 + hydrogen atom ([H]),94.4
C-N,acetyl radical (C[C]=O) + [NH]C1CCCC(Br)O1,94.3
C-C,methyl radical ([CH3]) + O=[C]NC1CCCC(Br)O1,88.8
C-Br,CC(=O)NC1CCC[CH]O1 + bromine atom ([Br]),70.4

**CC(=O)NC1CCCC(C)O1**

bond,radicals formed,bond dissociation enthalpy (kcal/mol)
N-H,CC(=O)[N]C1CCCC(C)O1 + hydrogen atom ([H]),109.5
C-H,[CH2]C1CCCC(NC(C)=O)O1 + hydrogen atom ([H]),102.5
C-H,CC(=O)NC1[CH]CCC(C)O1 + hydrogen atom ([H]),101.3
C-H,CC(=O)NC1CC[CH]C(C)O1 + hydrogen atom ([H]),100.7
C-H,CC(=O)NC1C[CH]CC(C)O1 + hydrogen atom ([H]),99.1
C-H,[CH2]C(=O)NC1CCCC(C)O1 + hydrogen atom ([H]),98.5
C-N,CC([NH])=O + CC1CCC[CH]O1,96.2
C-H,C[C]1CCCC(NC(C)=O)O1 + hydrogen atom ([H]),95.5
C-N,acetyl radical (C[C]=O) + CC1CCCC([NH])O1,95.1
C-H,CC(=O)N[C]1CCCC(C)O1 + hydrogen atom ([H]),93.5
C-C,CC(=O)NC1CCC[CH]O1 + methyl radical ([CH3]),89.4
C-C,methyl radical ([CH3]) + CC1CCCC(N[C]=O)O1,88.5

**CC(=O)NC1CCCC(C=O)O1**

bond,radicals formed,bond dissociation enthalpy (kcal/mol)
N-H,CC(=O)[N]C1CCCC(C=O)O1 + hydrogen atom ([H]),108.9
C-H,CC(=O)NC1[CH]CCC(C=O)O1 + hydrogen atom ([H]),101.0
C-H,CC(=O)NC1CC[CH]C(C=O)O1 + hydrogen atom ([H]),100.6
C-H,CC(=O)NC1C[CH]CC(C=O)O1 + hydrogen atom ([H]),99.2
C-H,[CH2]C(=O)NC1CCCC(C=O)O1 + hydrogen atom ([H]),98.4
C-N,acetyl radical (C[C]=O) + [NH]C1CCCC(C=O)O1,96.9
C-N,CC([NH])=O + O=CC1CCC[CH]O1,96.8
C-H,CC(=O)N[C]1CCCC(C=O)O1 + hydrogen atom ([H]),94.5
C-H,CC(=O)NC1CCCC([C]=O)O1 + hydrogen atom ([H]),90.6
C-C,methyl radical ([CH3]) + O=[C]NC1CCCC(C=O)O1,88.8
C-C,CC(=O)NC1CCC[CH]O1 + formyl radical ([CH]=O),80.8

**CC(=O)NC1CCCC(CN)O1**

bond,radicals formed,bond dissociation enthalpy (kcal/mol)
N-H,CC(=O)[N]C1CCCC(CN)O1 + hydrogen atom ([H]),110.0
N-H,CC(=O)NC1CCCC(C[NH])O1 + hydrogen atom ([H]),101.2
C-H,CC(=O)NC1[CH]CCC(CN)O1 + hydrogen atom ([H]),100.9
C-H,CC(=O)NC1CC[CH]C(CN)O1 + hydrogen atom ([H]),100.7
C-H,[CH2]C(=O)NC1CCCC(CN)O1 + hydrogen atom ([H]),99.4
C-H,CC(=O)NC1C[CH]CC(CN)O1 + hydrogen atom ([H]),99.0
C-N,CC([NH])=O + NCC1CCC[CH]O1,97.0
C-H,CC(=O)NC1CCC[C](CN)O1 + hydrogen atom ([H]),96.2
C-N,acetyl radical (C[C]=O) + [NH]C1CCCC(CN)O1,95.8
C-H,CC(=O)N[C]1CCCC(CN)O1 + hydrogen atom ([H]),95.0
C-H,CC(=O)NC1CCCC([CH]N)O1 + hydrogen atom ([H]),92.9
C-C,methyl radical ([CH3]) + NCC1CCCC(N[C]=O)O1,88.6
C-N,[CH2]C1CCCC(NC(C)=O)O1 + amino radical ([NH2]),87.8
C-C,CC(=O)NC1CCC[CH]O1 + [CH2]N,83.1